Computed bond dissociation enthalpy by substituent (gas phase, 298.15 K, machine-learned potential, ±3 kJ/mol)

substituent: molecule, product, bond dissociation enthalpy (kJ/mol)
- 2-thienyl: CC(C)C(CO)Cc1cccs1, CC(C)C([CH]c1cccs1)CO + [H], 355
- 4-methylphenyl: Cc1ccc(CC(CO)C(C)C)cc1, Cc1ccc([CH]C(CO)C(C)C)cc1 + [H], 364
- 4-cyanophenyl: CC(C)C(CO)Cc1ccc(C#N)cc1, CC(C)C([CH]c1ccc(C#N)cc1)CO + [H], 367
- acetamido: CC(=O)NCC(CO)C(C)C, CC(=O)N[CH]C(CO)C(C)C + [H], 396
- fluoro: CC(C)C(CO)CF, CC(C)C([CH]F)CO + [H], 415

- dimethylamino: C#Cc1cccc(C(=O)CN(C)C)c1, C#Cc1c[c]ccc1 + CN(C)C[C]=O, 402
- cyclopropyl: C#Cc1cccc(C(=O)CC2CC2)c1, C#Cc1c[c]ccc1 + O=[C]CC1CC1, 409
- isopropyl: C#Cc1cccc(C(=O)CC(C)C)c1, C#Cc1c[c]ccc1 + CC(C)C[C]=O, 409
- benzyl: C#Cc1cccc(C(=O)CCc2ccccc2)c1, C#Cc1c[c]ccc1 + O=[C]CCc1ccccc1, 411
- carboxy: C#Cc1cccc(C(=O)CC(=O)O)c1, C#Cc1c[c]ccc1 + O=[C]CC(=O)O, 414

- chloro: CC(=O)OCNC(=O)c1cccc(Cl)c1, CC(=O)OCN[C]=O + Clc1c[c]ccc1, 425
- methylsulfonyl: CC(=O)OCNC(=O)c1cccc(S(C)(=O)=O)c1, CC(=O)OCN[C]=O + CS(=O)(=O)c1c[c]ccc1, 426
- methyl: CC(=O)OCNC(=O)c1cccc(C)c1, CC(=O)OCN[C]=O + Cc1c[c]ccc1, 427
- methylthio: CSc1cccc(C(=O)NCOC(C)=O)c1, CSc1c[c]ccc1 + CC(=O)OCN[C]=O, 428
- hydroxy: CC(=O)OCNC(=O)c1cccc(O)c1, CC(=O)OCN[C]=O + Oc1c[c]ccc1, 429